Calculated positions (Å), relaxed molecules. Atoms in the order of the SMILES, hydrogens last

atom  x (Å)   y (Å)   z (Å)
N1    -5.098  0.571   3.036
C2    -4.104  0.449   2.455
C3    -2.873  0.291   1.737
C4    -2.476  -0.980  1.312
C5    -1.290  -1.129  0.614
C6    -0.483  -0.022  0.339
C7    0.780   -0.198  -0.385
C8    1.609   -1.246  -0.394
C9    2.866   -1.123  -1.213
C10   2.703   0.090   -2.129
S11   1.448   1.114   -1.372
O12   2.062   2.081   -0.506
O13   0.494   1.555   -2.345
C14   -0.892  1.247   0.759
C15   -2.079  1.403   1.456
H16   -3.103  -1.834  1.522
H17   -0.997  -2.108  0.262
H18   1.427   -2.133  0.198
H19   3.721   -1.002  -0.546
H20   3.038   -2.026  -1.797
H21   3.598   0.697   -2.235
H22   2.317   -0.188  -3.106
H23   -0.274  2.110   0.552
H24   -2.395  2.382   1.785

Bonds of each atom but hydrogen, with their lengths:
N1: C2 1.158
C2: N1 1.158, C3 1.434
C3: C2 1.434, C4 1.398, C15 1.395
C4: C3 1.398, C5 1.384, H16 1.080
C5: C4 1.384, C6 1.397, H17 1.081
C6: C5 1.397, C7 1.466, C14 1.398
C7: C6 1.466, C8 1.336, S11 1.772
C8: C7 1.336, C9 1.505, H18 1.082
C9: C8 1.505, C10 1.529, H19 1.091, H20 1.089
C10: C9 1.529, S11 1.788, H21 1.087, H22 1.087
S11: C7 1.772, C10 1.788, O12 1.436, O13 1.432
O12: S11 1.436
O13: S11 1.432
C14: C6 1.398, C15 1.385, H23 1.081
C15: C3 1.395, C14 1.385, H24 1.080

Double bonds: C7=C8, S11=O12, S11=O13
Triple bond: N1#C2
Aromatic bonds: C3:C4, C3:C15, C4:C5, C5:C6, C6:C14, C14:C15

SMILES: N#Cc1ccc(C2=CCCS2(=O)=O)cc1


atom  x (Å)   y (Å)   z (Å)
O1    0.617   0.561   -1.796
C2    0.776   0.771   -0.437
C3    -0.345  0.772   0.574
C4    -1.304  -0.356  0.268
C5    -0.348  -1.299  0.302
C6    0.756   -0.313  0.613
H7    -0.055  -0.120  -1.902
H8    1.525   1.535   -0.272
H9    -0.486  1.570   1.287
H10   -2.341  -0.356  -0.033
H11   -0.323  -2.347  0.038
H12   1.529   -0.417  1.359

Bonds of each atom but hydrogen, with their lengths:
O1: C2 1.384, H7 0.963
C2: O1 1.384, C3 1.510, C6 1.509, H8 1.083
C3: C2 1.510, C4 1.512, C6 1.546, H9 1.079
C4: C3 1.512, C5 1.343, H10 1.080
C5: C4 1.343, C6 1.513, H11 1.081
C6: C2 1.509, C3 1.546, C5 1.513, H12 1.079

Double bond: C4=C5

SMILES: O[C@H]1[C@H]2C=C[C@@H]12


atom  x (Å)   y (Å)   z (Å)
N1    5.088   -1.396  -4.219
C2    4.221   -1.254  -3.464
C3    3.147   -1.075  -2.530
C4    2.961   -2.004  -1.506
C5    1.920   -1.824  -0.607
C6    1.067   -0.726  -0.725
C7    -0.030  -0.575  0.231
N8    -0.849  0.403   0.177
C9    -1.904  0.389   1.115
O10   -2.568  -0.606  1.314
C11   -2.108  1.738   1.754
C12   -3.276  1.990   2.696
N13   -4.026  0.930   3.057
O14   -3.468  3.122   3.099
C15   1.262   0.202   -1.752
C16   2.296   0.030   -2.653
H17   3.625   -2.850  -1.424
H18   1.765   -2.540  0.189
H19   -0.125  -1.345  1.001
H20   -1.195  1.984   2.302
H21   -2.163  2.481   0.958
H22   -3.873  0.034   2.625
H23   -4.821  1.103   3.645
H24   0.594   1.048   -1.827
H25   2.457   0.739   -3.452

Bonds of each atom but hydrogen, with their lengths:
N1: C2 1.158
C2: N1 1.158, C3 1.435
C3: C2 1.435, C4 1.395, C16 1.400
C4: C3 1.395, C5 1.387, H17 1.079
C5: C4 1.387, C6 1.395, H18 1.082
C6: C5 1.395, C7 1.463, C15 1.398
C7: C6 1.463, N8 1.277, H19 1.093
N8: C7 1.277, C9 1.412
C9: N8 1.412, O10 1.213, C11 1.507
O10: C9 1.213
C11: C9 1.507, C12 1.522, H20 1.093, H21 1.090
C12: C11 1.522, N13 1.348, O14 1.217
N13: C12 1.348, H22 1.006, H23 1.004
O14: C12 1.217
C15: C6 1.398, C16 1.382, H24 1.081
C16: C3 1.400, C15 1.382, H25 1.080

Double bonds: C7=N8, C9=O10, C12=O14
Triple bond: N1#C2
Aromatic bonds: C3:C4, C3:C16, C4:C5, C5:C6, C6:C15, C15:C16

C7=N8 E: C6 and C9 on opposite sides

SMILES: N#Cc1ccc(/C=N/C(=O)CC(N)=O)cc1